Computed vibrations (isolated molecules, harmonic)

C=C[C@@H](Cc1ccncc1)OC(C)=O, C11H13NO2

Vibrational wavenumbers, cm⁻¹: 26, 40, 42, 56, 75, 89, 117, 176, 232, 276, 330, 356, 366, 385, 406, 493, 540, 590, 618, 659, 678, 693, 757, 817, 853, 876, 891, 939, 955, 958, 982, 1005, 1008, 1013, 1016, 1065, 1074, 1076, 1093, 1108, 1144, 1233, 1238, 1247, 1275, 1284, 1313, 1324, 1348, 1372, 1386, 1412, 1447, 1470, 1481, 1488, 1492, 1532, 1612, 1650, 1700, 1792, 3054, 3067, 3093, 3114, 3143, 3147, 3161, 3170, 3171, 3182, 3186, 3192, 3242
Zero-point energy: 138.5 kcal/mol
Entropy at 298.15 K (vibrations below 60 cm^-1 counted as 60): 498.4 J/(mol K)
Rotational constants (GHz): 1.346, 0.384, 0.334

C=CC[C@@H](C)OC(C)=O, C7H12O2

Vibrational wavenumbers, cm⁻¹: 44, 58, 73, 93, 108, 196, 235, 248, 313, 370, 434, 447, 497, 612, 629, 666, 862, 898, 909, 939, 963, 980, 1023, 1040, 1056, 1073, 1105, 1175, 1199, 1264, 1288, 1310, 1329, 1379, 1399, 1413, 1426, 1460, 1481, 1487, 1488, 1497, 1507, 1696, 1793, 3040, 3048, 3067, 3077, 3096, 3130, 3140, 3141, 3141, 3149, 3181, 3237
Zero-point energy: 112.8 kcal/mol
Entropy at 298.15 K (vibrations below 60 cm^-1 counted as 60): 430.8 J/(mol K)
Rotational constants (GHz): 3.383, 0.835, 0.742

C=CC[C@@H](CBr)OC(C)=O, C7H11BrO2

Vibrational wavenumbers, cm⁻¹: 43, 46, 60, 68, 80, 106, 169, 209, 217, 318, 363, 421, 452, 490, 608, 637, 659, 696, 823, 894, 942, 944, 967, 989, 1023, 1040, 1072, 1074, 1119, 1137, 1210, 1250, 1274, 1287, 1309, 1329, 1384, 1397, 1418, 1460, 1475, 1480, 1487, 1488, 1695, 1800, 3041, 3067, 3086, 3097, 3106, 3142, 3142, 3150, 3176, 3183, 3239
Zero-point energy: 107.0 kcal/mol
Entropy at 298.15 K (vibrations below 60 cm^-1 counted as 60): 471.1 J/(mol K)
Rotational constants (GHz): 0.811, 0.696, 0.406

C=CC[C@@H](CC#N)OC(C)=O, C8H11NO2

Vibrational wavenumbers, cm⁻¹: 40, 55, 58, 76, 89, 135, 152, 183, 256, 303, 357, 378, 400, 447, 474, 605, 621, 673, 679, 837, 880, 914, 946, 956, 976, 994, 1021, 1031, 1075, 1083, 1109, 1171, 1234, 1266, 1280, 1307, 1331, 1346, 1393, 1398, 1418, 1463, 1474, 1480, 1487, 1497, 1695, 1798, 2299, 3049, 3068, 3077, 3085, 3104, 3134, 3142, 3143, 3150, 3184, 3240
Zero-point energy: 112.2 kcal/mol
Entropy at 298.15 K (vibrations below 60 cm^-1 counted as 60): 465.6 J/(mol K)
Rotational constants (GHz): 1.739, 0.682, 0.580